# Conformers, computed (gas phase, atoms numbered as in the SMILES, hydrogens last, from a machine-learned potential, ±0.4 kJ/mol)

## COc1cnc(/N=N/c2ccccc2)cn1

conformer: shape | energy above the lowest (kJ/mol)
1: C1-O2-C3-C4 179°; N5-C6-N7-N8 165°; N7-N8-C9-C10 -2° | 0.00
2: C1-O2-C3-C4 0°; N5-C6-N7-N8 176°; N7-N8-C9-C10 0° | 16.29

## N=COc1ccccc1

1: N1-C2-O3-C4 1°; C2-O3-C4-C5 67° | 0.00
2: N1-C2-O3-C4 0°; C2-O3-C4-C5 -1° | 4.05
3: N1-C2-O3-C4 180°; C2-O3-C4-C5 91° | 9.36

## CC(=O)Nc1ncccc1C=O

1: C1-C2-N4-C5 -1°; C2-N4-C5-N6 0°; C9-C10-C11-O12 -180°; hydrogen bond N4-H···O12 1.91 Å | 0.00
2: C1-C2-N4-C5 167°; C2-N4-C5-N6 -130°; C9-C10-C11-O12 14° | 9.78
3: C1-C2-N4-C5 -175°; C2-N4-C5-N6 3°; C9-C10-C11-O12 179°; hydrogen bond N4-H···O12 1.88 Å | 11.33
4: C1-C2-N4-C5 169°; C2-N4-C5-N6 -136°; C9-C10-C11-O12 -142° | 19.60
5: C1-C2-N4-C5 -2°; C2-N4-C5-N6 1°; C9-C10-C11-O12 -1° | 22.54